Bond dissociation enthalpies (computed, isolated molecules, 298.15 K, from a machine-learned potential, ±2 kJ/mol):

CC(C)C1CC(Br)CO1

bond: radicals formed | bond dissociation enthalpy (kJ/mol)
C-Br: CC(C)C1C[CH]CO1 + bromine atom, [Br] | 287.5
C-C: isopropyl radical, C[CH]C + BrC1C[CH]OC1 | 356.4
C-H: CC(C)C1CC(Br)[CH]O1 + hydrogen atom, [H] | 364.8
C-C: methyl radical, [CH3] + C[CH]C1CC(Br)CO1 | 375.0
C-H: CC(C)[C]1CC(Br)CO1 + hydrogen atom, [H] | 391.6
C-H: CC(C)C1[CH]C(Br)CO1 + hydrogen atom, [H] | 399.5
C-H: CC(C)C1C[C](Br)CO1 + hydrogen atom, [H] | 405.3
C-H: C[C](C)C1CC(Br)CO1 + hydrogen atom, [H] | 407.9
C-H: [CH2]C(C)C1CC(Br)CO1 + hydrogen atom, [H] | 426.1

CC(C)C1CC(C#N)CO1

C-C: isopropyl radical, C[CH]C + N#CC1C[CH]OC1 | 357.1
C-H: CC(C)C1C[C](C#N)CO1 + hydrogen atom, [H] | 374.9
C-C: methyl radical, [CH3] + C[CH]C1CC(C#N)CO1 | 375.4
C-H: CC(C)[C]1CC(C#N)CO1 + hydrogen atom, [H] | 393.2
C-H: CC(C)C1CC(C#N)[CH]O1 + hydrogen atom, [H] | 393.8
C-H: C[C](C)C1CC(C#N)CO1 + hydrogen atom, [H] | 410.8
C-H: CC(C)C1[CH]C(C#N)CO1 + hydrogen atom, [H] | 417.1
C-H: [CH2]C(C)C1CC(C#N)CO1 + hydrogen atom, [H] | 426.5
C-C: CC(C)C1C[CH]CO1 + [C]#N | 493.6